# Computed reaction enthalpies from bond strengths (isolated molecules, 298.15 K, bond dissociation enthalpies in kJ/mol, ±2 kJ/mol)

CC#CCSCC + ammonia (N) → CC#CCSCCN + hydrogen ([H][H]); broken C-H in CC#CCSCC 420, N-H in ammonia (N) 449; formed C-N in CC#CCSCCN 357, H-H in hydrogen ([H][H]) 435; ΔH 869 - 792 = 77 kJ/mol

CC(=O)CSCC(C)=O + hydrogen fluoride (F) → CC(=O)CSCF + acetaldehyde (CC=O); broken C-C in CC(=O)CSCC(C)=O 321, F-H in hydrogen fluoride (F) 570; formed C-F in CC(=O)CSCF 439, C-H in acetaldehyde (CC=O) 373; ΔH 891 - 812 = 79 kJ/mol

CC(=O)CSCC(C)C + hydrogen ([H][H]) → methane (C) + CC(C)CSCC=O; broken C-C in CC(=O)CSCC(C)C 358, H-H in hydrogen ([H][H]) 435; formed C-H in methane (C) 438, C-H in CC(C)CSCC=O 378; ΔH 793 - 816 = -23 kJ/mol

CC(=O)CSCCC#N + hydrogen fluoride (F) → N#CCCSCF + acetaldehyde (CC=O); broken C-C in CC(=O)CSCCC#N 320, F-H in hydrogen fluoride (F) 570; formed C-F in N#CCCSCF 439, C-H in acetaldehyde (CC=O) 373; ΔH 890 - 812 = 78 kJ/mol

CC(=O)CSCS + methane (C) → CCSCS + acetaldehyde (CC=O); broken C-C in CC(=O)CSCS 325, C-H in methane (C) 438; formed C-C in CCSCS 349, C-H in acetaldehyde (CC=O) 373; ΔH 763 - 722 = 41 kJ/mol